## Effects of one substituent, calculated (gas phase, 298.15 K, machine-learned potential, ±0.5 kcal/mol)

### Bond dissociation enthalpy

substituent: molecule; product; bond dissociation enthalpy (kcal/mol)
4-aminophenyl: C=C(C)CCCc1ccc(N)cc1; C=C(C)CC[CH]c1ccc(N)cc1 + [H]; 87.8
carbamoyl: C=C(C)CCCC(N)=O; C=C(C)CC[CH]C(N)=O + [H]; 94.2
oxiranyl: C=C(C)CCCC1CO1; C=C(C)CC[CH]C1CO1 + [H]; 97.9
ethyl: C=C(C)CCCCC; C=C(C)CC[CH]CC + [H]; 98.8
bromo: C=C(C)CCCBr; C=C(C)CC[CH]Br + [H]; 99.2
propargyl: C#CCCCCC(=C)C; C#CC[CH]CCC(=C)C + [H]; 100.0
methoxymethyl: C=C(C)CCCCOC; C=C(C)CC[CH]COC + [H]; 100.0
H: C=C(C)CCC; [CH2]CCC(=C)C + [H]; 101.2

4-pyridyl: NC#CCc1ccncc1; NC#C[CH]c1ccncc1 + [H]; 77.2
chloro: NC#CCCl; NC#C[CH]Cl + [H]; 86.9
2-hydroxyethyl: NC#CCCCO; NC#C[CH]CCO + [H]; 87.3
allyl: C=CCCC#CN; C=CC[CH]C#CN + [H]; 87.9
carboxymethyl: NC#CCCC(=O)O; NC#C[CH]CC(=O)O + [H]; 88.2
H: CC#CN; [CH2]C#CN + [H]; 89.0

### Deprotonation enthalpy

substituent: molecule; product; deprotonation enthalpy (kcal/mol)
nitro: CC(=O)NCS(=O)(=O)NC[N+](=O)[O-]; CC(=O)NCS(=O)(=O)N[CH-][N+](=O)[O-]; 327.2
formyl: CC(=O)NCS(=O)(=O)NCC=O; CC(=O)NCS(=O)(=O)N[CH-]C=O; 333.3
acetyl: CC(=O)CNS(=O)(=O)CNC(C)=O; CC(=O)[CH-]NS(=O)(=O)CNC(C)=O; 334.1
methoxycarbonyl: COC(=O)CNS(=O)(=O)CNC(C)=O; COC(=O)[CH-]NS(=O)(=O)CNC(C)=O; 339.1
carboxy: CC(=O)NCS(=O)(=O)NCC(=O)O; CC(=O)NCS(=O)(=O)N[CH-]C(=O)O; 340.6
methylsulfonyl: CC(=O)NCS(=O)(=O)NCS(C)(=O)=O; CC(=O)NCS(=O)(=O)N[CH-]S(C)(=O)=O; 342.9
cyano: CC(=O)NCS(=O)(=O)NCC#N; CC(=O)NCS(=O)(=O)N[CH-]C#N; 351.8
carbamoyl: CC(=O)NCS(=O)(=O)NCC(N)=O; CC(=O)NCS(=O)(=O)N[CH-]C(N)=O; 351.9